## Computed reaction enthalpies from bond strengths (isolated molecules, 298.15 K, bond dissociation enthalpies in kcal/mol, ±0.5 kcal/mol)

C=CC(OC#N)C1CC1 + CCl -> C + C=CC(OC#N)C1(Cl)CC1: ΔH -3.3 kcal/mol
  broken: H-C in C=CC(OC#N)C1CC1 108.3, C-Cl in CCl 83.6
  formed: H-C in C 104.7, C-Cl in C=CC(OC#N)C1(Cl)CC1 90.5